Calculated loss of hydrogen from the alcohol by substituent (isolated molecules, 298.15 K, machine-learned potential, ±0.03 eV)

| substituent | molecule | product | reaction enthalpy (eV) |
| --- | --- | --- | --- |
| trifluoromethyl | CS(=O)(=O)C(O)CC(F)(F)F | CS(=O)(=O)C(=O)CC(F)(F)F + [H][H] | 1.030 |
| H | CC(O)S(C)(=O)=O | CC(=O)S(C)(=O)=O + [H][H] | 0.913 |
| 4-(trifluoromethyl)phenyl | CS(=O)(=O)C(O)Cc1ccc(C(F)(F)F)cc1 | CS(=O)(=O)C(=O)Cc1ccc(C(F)(F)F)cc1 + [H][H] | 0.960 |
| tert-butyl | CC(C)(C)CC(O)S(C)(=O)=O | CC(C)(C)CC(=O)S(C)(=O)=O + [H][H] | 0.898 |
| propynyl | CC#CCC(O)S(C)(=O)=O | CC#CCC(=O)S(C)(=O)=O + [H][H] | 0.967 |
| propargyl | C#CCCC(O)S(C)(=O)=O | C#CCCC(=O)S(C)(=O)=O + [H][H] | 0.948 |
| acetyl | CC(=O)CC(O)S(C)(=O)=O | CC(=O)CC(=O)S(C)(=O)=O + [H][H] | 1.092 |